Enthalpies of isomers, calculated (gas phase, 298.15 K)

C11H18F2N2 (±1 kJ/mol):

| isomer | enthalpy above the lowest of these (kJ/mol) |
| --- | --- |
| CCN1C[C@H](N(C)C)C[C@H]1C#CC(F)F | 0 |
| CCN1C[C@H](N(C)C)C[C@@H]1C#CC(F)F | 3 |

C17H26BrO2PS (±1.3 kJ/mol):

| isomer | enthalpy above the lowest of these (kJ/mol) |
| --- | --- |
| CS[C@H]1Cc2ccccc2CC[C@@]1(Br)C[C@@](O)(CO)P(C)C | 0 |
| CS[C@H]1Cc2ccccc2CC[C@]1(Br)C[C@@](O)(CO)P(C)C | 1 |
| CS[C@H]1Cc2ccccc2CC[C@]1(Br)C[C@](O)(CO)P(C)C | 2 |
| CS[C@H]1Cc2ccccc2CC[C@@]1(Br)C[C@](O)(CO)P(C)C | 6 |

C3H8BClO3S (±1.7 kJ/mol):

| isomer | enthalpy above the lowest of these (kJ/mol) |
| --- | --- |
| C[S@](=O)[C@H](Cl)CB(O)O | 0 |
| C[S@](=O)C[C@@H](Cl)B(O)O | 11 |

C15H23ClN4O2S (±4 kJ/mol):

| isomer | enthalpy above the lowest of these (kJ/mol) |
| --- | --- |
| CCC(C)(C)COC(=O)[C@H]1CC[C@H](Cl)S[C@H]1/N=C/c1cnn[nH]1 | 0 |
| Cn1cc(N(CN)/C(=C\[C@H]2C[C@H]3CCO[C@H]3S2)CCO)nc1Cl | 63 |

C9H13N3O (±1 kJ/mol):

| isomer | enthalpy above the lowest of these (kJ/mol) |
| --- | --- |
| CCO/C(=C\c1ccn[nH]1)[C@H]1CN1 | 0 |
| CCO/C(=C/c1ccn[nH]1)[C@H]1CN1 | 1 |

C4H6F2N2O2S (±2 kJ/mol):

| isomer | enthalpy above the lowest of these (kJ/mol) |
| --- | --- |
| COC(=O)NC(=S)NC(F)F | 0 |
| O=C(O)CNC(=S)NC(F)F | 0 |
| CC(=O)ONC(=S)NC(F)F | 172 |

C6H7F3O2 (±0.9 kJ/mol):

| isomer | enthalpy above the lowest of these (kJ/mol) |
| --- | --- |
| COC(=O)[C@H]1C[C@@H]1C(F)(F)F | 0 |
| COC(=O)[C@H]1C[C@H]1C(F)(F)F | 20 |

C6H8FN3 (±1.9 kJ/mol):

| isomer | enthalpy above the lowest of these (kJ/mol) |
| --- | --- |
| CCCc1nncc(F)n1 | 0 |
| CNCc1cnnc(F)c1 | 45 |
| CN(C)c1nnccc1F | 58 |
| CN(C)c1cnncc1F | 75 |